# Geometry and vibrations, calculated (gas phase, Å, at the energy minimum)

## COC(=O)[C@H]1CC[C@H]2C[C@H](C)C[C@H](OC)[C@@H]2O1, C13H22O4

Vibrational wavenumbers, cm⁻¹: 32, 49, 69, 81, 108, 131, 151, 162, 164, 207, 214, 227, 232, 285, 323, 339, 346, 359, 368, 389, 406, 420, 475, 511, 529, 604, 638, 667, 750, 785, 802, 823, 869, 878, 895, 915, 940, 952, 976, 1000, 1021, 1034, 1048, 1061, 1071, 1082, 1108, 1130, 1144, 1153, 1167, 1178, 1185, 1185, 1194, 1215, 1228, 1233, 1247, 1260, 1288, 1308, 1314, 1322, 1345, 1354, 1371, 1380, 1382, 1384, 1394, 1397, 1405, 1413, 1421, 1427, 1476, 1477, 1481, 1486, 1491, 1495, 1497, 1500, 1505, 1509, 1514, 1526, 1802, 3002, 3005, 3005, 3009, 3015, 3021, 3033, 3038, 3042, 3051, 3058, 3065, 3066, 3074, 3084, 3093, 3101, 3114, 3134, 3141, 3147, 3180
Zero-point energy: 216.1 kcal/mol
Entropy at 298.15 K (vibrations below 60 cm^-1 counted as 60): 547.0 J/(mol K)
Rotational constants (GHz): 0.871, 0.295, 0.269

39
COC(=O)[C@H]1CC[C@H]2C[C@H](C)C[C@H](OC)[C@@H]2O1 C13H22O4
H -4.7079 -1.8335 0.1842
C 0.3347 0.9588 -1.9991
C 1.1456 2.1967 -1.6047
O -0.0231 -0.6513 1.3853
C -0.7652 -1.8032 1.0741
H 2.1510 1.4694 3.1058
H 3.2017 2.8735 -1.5244
C 2.4663 0.7140 2.3798
H 0.8473 3.0115 -2.2704
O 2.1767 1.1380 1.0613
C -4.3743 -2.5224 0.9558
H 3.0179 1.1602 -1.1969
C 0.4399 -0.1662 -0.9744
H 0.6591 0.5975 -2.9787
C 2.6434 1.9799 -1.8044
C 0.7782 2.6334 -0.1800
C -2.2669 -1.5314 1.1155
H 1.4842 -0.4717 -0.8619
C 0.8239 1.5151 0.8564
C -0.3321 -2.4252 -0.2528
H 2.8530 1.7654 -2.8535
H -0.2414 3.0286 -0.1880
H 3.5456 0.5970 2.4389
O -2.9503 -2.6700 0.9068
H -1.0602 0.7305 0.2637
H -0.5702 -2.5076 1.8848
H 0.6940 -2.7752 -0.1293
H 1.4360 3.4384 0.1505
H -0.0197 -1.8100 -2.3009
H 1.9777 -0.2297 2.6167
C -0.0352 0.3567 0.3729
H -4.6813 -2.1439 1.9271
H -1.4232 -1.0783 -1.5378
C -0.3854 -1.3859 -1.3641
H -4.7761 -3.5141 0.7848
O -2.7921 -0.4702 1.3242
H -0.7214 1.2332 -2.0977
H 0.4091 1.8794 1.8032
H -0.9594 -3.2872 -0.4729

## COC(=O)[C@H]1CC[C@H]2C[C@H](C)C[C@@H](OC)[C@@H]2O1, C13H22O4

Vibrational wavenumbers, cm⁻¹: 32, 39, 56, 63, 98, 129, 150, 168, 188, 193, 216, 220, 245, 290, 306, 321, 348, 361, 386, 405, 434, 454, 481, 503, 513, 547, 582, 617, 671, 816, 824, 856, 868, 874, 888, 927, 949, 965, 992, 998, 1026, 1031, 1047, 1057, 1063, 1098, 1124, 1144, 1154, 1160, 1170, 1178, 1185, 1186, 1199, 1218, 1220, 1234, 1245, 1274, 1281, 1296, 1309, 1336, 1342, 1349, 1361, 1373, 1378, 1384, 1386, 1392, 1402, 1407, 1420, 1424, 1477, 1480, 1481, 1487, 1495, 1495, 1497, 1502, 1507, 1510, 1512, 1522, 1785, 2964, 2991, 3009, 3012, 3017, 3027, 3028, 3036, 3041, 3049, 3059, 3061, 3064, 3079, 3088, 3100, 3108, 3114, 3119, 3136, 3146, 3182
Zero-point energy: 215.9 kcal/mol
Entropy at 298.15 K (vibrations below 60 cm^-1 counted as 60): 550.2 J/(mol K)
Rotational constants (GHz): 0.684, 0.371, 0.288

39
COC(=O)[C@H]1CC[C@H]2C[C@H](C)C[C@@H](OC)[C@@H]2O1 C13H22O4
C 1.3872 -1.0961 1.7970
H 1.8220 0.2425 3.3940
O 0.6381 -2.4662 0.0543
H -1.6475 2.8240 -1.8475
H 3.2948 0.7156 0.7594
H -0.2561 3.3170 0.2226
C -3.8302 -1.5275 -1.0987
H 1.4471 1.5566 -0.1466
H 0.6167 -3.9981 -1.2525
H -1.0450 0.6802 -3.0480
C 0.5189 1.3057 0.3784
H 1.7725 -2.7145 -1.6631
O -2.5357 -1.0308 -1.4579
H 3.9404 -0.0796 2.1879
H 3.5071 1.6294 2.2482
C 0.7664 1.3198 1.8805
C 0.1043 -0.0866 -0.0862
C 1.1120 -1.1565 0.2996
H -0.1780 1.1095 2.3930
H 1.0775 2.3209 2.1898
C -2.4575 0.3005 -1.5387
H 2.0310 -0.9878 -0.2771
C -0.8030 2.2068 -1.5478
O -0.0501 -0.1081 -1.5037
H 0.0376 -2.4591 -1.9382
H 2.1443 -1.8442 2.0349
H -4.1409 -1.1119 -0.1439
H 0.0807 2.5478 -2.0895
H -0.8528 -0.3559 0.3863
H 0.4671 -1.4049 2.3005
H -3.7189 -2.6032 -1.0319
C -0.5533 2.3022 -0.0476
C 1.8090 0.2835 2.3017
H -1.4796 2.0855 0.4933
C 3.2162 0.6593 1.8446
C 0.7693 -2.9220 -1.2797
C -1.0614 0.7644 -1.9590
H -4.5606 -1.2595 -1.8578
O -3.3898 1.0414 -1.3503

## COC(=O)[C@H]1CC[C@H]2C[C@@H](C)C[C@@H](OC)[C@H]2O1, C13H22O4

Vibrational wavenumbers, cm⁻¹: 22, 39, 63, 87, 116, 141, 146, 157, 167, 209, 226, 234, 237, 256, 268, 287, 334, 352, 376, 402, 418, 441, 452, 506, 528, 551, 642, 699, 728, 776, 852, 862, 873, 886, 903, 917, 954, 962, 970, 982, 1011, 1032, 1043, 1074, 1082, 1104, 1114, 1139, 1159, 1167, 1172, 1181, 1184, 1185, 1194, 1220, 1233, 1239, 1250, 1286, 1294, 1302, 1315, 1323, 1338, 1353, 1362, 1377, 1378, 1386, 1392, 1398, 1408, 1413, 1417, 1430, 1478, 1481, 1484, 1489, 1496, 1498, 1499, 1500, 1504, 1507, 1507, 1520, 1791, 2940, 2966, 2993, 2994, 3002, 3015, 3024, 3028, 3029, 3043, 3052, 3057, 3066, 3072, 3076, 3094, 3103, 3105, 3109, 3135, 3147, 3182
Zero-point energy: 215.8 kcal/mol
Entropy at 298.15 K (vibrations below 60 cm^-1 counted as 60): 549.4 J/(mol K)
Rotational constants (GHz): 0.598, 0.329, 0.297

39
COC(=O)[C@H]1CC[C@H]2C[C@@H](C)C[C@@H](OC)[C@H]2O1 C13H22O4
H 3.7037 -0.1812 -0.2761
H 0.7563 1.7152 4.4252
C -1.0065 2.2164 -0.2331
C 1.4248 -1.7399 -0.4173
H 1.9106 -2.7166 -0.4185
H -0.3543 -0.1132 -2.6947
H -2.0585 -3.9779 0.9422
C -0.2371 1.9655 4.0729
O -0.5196 -2.8197 0.3599
H -0.9960 1.5059 4.7005
C -1.5110 1.1338 0.7192
H -1.8562 -0.7750 -0.9261
H -0.0137 2.5278 0.0948
C 1.3043 0.5066 -1.4919
H -0.2212 -2.3995 -1.6301
H -2.5383 -2.3353 0.4891
H 4.0502 -1.6005 -1.2637
C -0.9555 1.6674 -1.6560
H -2.1108 -3.5175 -0.7727
H -0.4917 2.3951 -2.3241
H 1.7114 1.1531 -2.2740
H 3.9673 -0.0033 -2.0117
C -0.8002 -0.6063 -0.6700
C 3.5267 -0.6447 -1.2481
H -0.3863 3.0421 4.0655
H 1.8932 -1.3067 -2.4587
C -0.0606 -1.9390 -0.6418
H -1.6656 3.0827 -0.1722
C -1.8780 -3.1693 0.2397
O -0.3140 1.4435 2.7413
H 1.5664 -1.2996 0.5727
C -1.4847 1.6533 2.1386
O -0.7339 -0.0402 0.6299
H -2.5597 0.9073 0.4910
O -2.4077 2.2488 2.6362
H 1.4863 1.0039 -0.5355
C 2.0352 -0.8319 -1.4802
H -1.9772 1.5090 -2.0122
C -0.1979 0.3398 -1.7099

## O=C1OC[C@H](C2CC2)[C@@H]1c1ccncc1, C12H13NO2

Vibrational wavenumbers, cm⁻¹: 42, 55, 63, 98, 141, 157, 202, 261, 279, 300, 313, 384, 448, 483, 536, 606, 651, 678, 723, 737, 760, 764, 818, 822, 838, 874, 885, 932, 940, 957, 970, 980, 1003, 1010, 1019, 1053, 1070, 1079, 1087, 1095, 1112, 1136, 1171, 1188, 1199, 1214, 1229, 1244, 1246, 1253, 1273, 1289, 1326, 1347, 1379, 1401, 1445, 1448, 1475, 1520, 1526, 1535, 1609, 1649, 1846, 3024, 3053, 3071, 3137, 3141, 3145, 3149, 3167, 3175, 3184, 3214, 3229, 3242
Zero-point energy: 144.5 kcal/mol
Entropy at 298.15 K (vibrations below 60 cm^-1 counted as 60): 468.0 J/(mol K)
Rotational constants (GHz): 0.903, 0.525, 0.398

28
O=C1OC[C@H](C2CC2)[C@@H]1c1ccncc1 C12H13NO2
H 0.6485 -1.6023 3.8868
H 2.2834 -1.2876 -0.8087
H -0.2324 2.4660 -2.3860
H 2.5715 0.3774 -2.6847
O -3.1673 -0.0589 -0.7911
C 0.8648 0.3611 -1.2578
C -1.1137 0.7399 0.2887
H 2.5980 1.7313 -1.4691
C -1.0112 -1.7957 0.4793
C -0.6098 -2.9118 1.2049
H 0.2986 -0.2844 -1.9193
C -2.2073 0.6527 -0.7680
C 2.2405 0.7441 -1.7258
C 0.0461 1.3737 -0.5029
C -0.7426 2.2791 -1.4457
C 0.1770 -1.6396 2.9131
O -1.9508 1.5575 -1.7432
H -0.7758 -3.9033 0.8039
H -1.0132 3.2262 -0.9771
N -0.0192 -2.8570 2.4008
H -0.0055 0.4897 2.7440
C -0.1907 -0.4658 2.2700
C -0.7931 -0.5320 1.0165
H -1.5019 -1.9209 -0.4743
H 0.7016 1.9569 0.1456
C 2.0694 -0.2494 -0.6084
H 2.3080 0.0760 0.3939
H -1.4730 1.4773 1.0147

## O=[N+]([O-])[C@H](F)CBr, C2H3BrFNO2

Vibrational wavenumbers, cm⁻¹: 46, 82, 165, 205, 320, 411, 530, 627, 701, 804, 866, 932, 1036, 1179, 1234, 1256, 1332, 1388, 1410, 1471, 1639, 3111, 3139, 3190
Zero-point energy: 38.7 kcal/mol
Entropy at 298.15 K (vibrations below 60 cm^-1 counted as 60): 367.0 J/(mol K)
Rotational constants (GHz): 4.719, 0.784, 0.708

10
O=[N+]([O-])[C@H](F)CBr C2H3BrFNO2
O -0.4114 2.0535 -1.0023
H 0.0140 -0.3869 1.5978
F -0.3472 -0.4061 -1.6620
N 0.3248 1.3693 -0.3268
Br -0.3517 -2.6406 0.6207
H 1.3259 -0.4513 -0.5639
C 0.2868 -0.1387 -0.5090
C -0.4478 -0.7155 0.6739
O 1.1024 1.7507 0.5345
H -1.4959 -0.4344 0.6371

## CC(=O)O[C@H](CCl)C(C)C, C7H13ClO2

Vibrational wavenumbers, cm⁻¹: 49, 56, 70, 84, 105, 154, 202, 226, 244, 268, 333, 364, 395, 428, 491, 594, 629, 653, 722, 842, 889, 932, 940, 952, 978, 1018, 1046, 1073, 1081, 1145, 1189, 1204, 1242, 1279, 1303, 1324, 1357, 1381, 1403, 1408, 1416, 1424, 1480, 1486, 1487, 1496, 1505, 1513, 1527, 1795, 3030, 3033, 3042, 3063, 3066, 3104, 3109, 3110, 3124, 3131, 3141, 3171, 3182
Zero-point energy: 122.2 kcal/mol
Entropy at 298.15 K (vibrations below 60 cm^-1 counted as 60): 460.0 J/(mol K)
Rotational constants (GHz): 1.271, 0.851, 0.618

23
CC(=O)O[C@H](CCl)C(C)C C7H13ClO2
C 1.3730 1.9191 1.1904
C -1.0923 -1.3062 -1.4419
H -2.3974 -2.7949 -2.2008
H 1.0770 2.7063 0.4936
C 0.3476 0.2062 -0.3254
Cl 2.6465 -1.2716 -0.0240
H -0.1392 0.9463 -0.9670
H -0.9214 1.4667 2.6216
C -1.9217 -2.5410 -1.2607
O -0.4765 -0.9720 -0.2920
C 0.4234 0.7299 1.1006
H -1.3752 1.9252 0.9807
C 1.6757 -0.1174 -0.9789
H -1.2888 -3.3590 -0.9237
H 2.2699 0.7839 -1.0936
H -1.6535 0.2749 1.5479
H 1.5131 -0.5643 -1.9536
H 1.3463 2.3403 2.1941
H -2.6731 -2.3664 -0.4935
O -0.9797 -0.6824 -2.4666
H 0.8099 -0.0784 1.7243
C -0.9666 1.1172 1.5910
H 2.4030 1.6378 0.9774